**Electron affinities of radicals (calculated, gas phase, 298.15 K, ±0.5 kcal/mol)**

{"radical": "C1CC1C[N]CC1CC1", "anion": "C1CC1C[N-]CC1CC1", "electron_affinity_kcal_per_mol": 22.4}
{"radical": "C=CC[N]CC(C)(C)C", "anion": "C=CC[N-]CC(C)(C)C", "electron_affinity_kcal_per_mol": 24.1}
{"radical": "C=CCN[CH]C(=O)OC", "anion": "C=CCN[CH-]C(=O)OC", "electron_affinity_kcal_per_mol": 24.8}
{"radical": "C=CCN[CH]C#N", "anion": "C=CCN[CH-]C#N", "electron_affinity_kcal_per_mol": 25.6}
{"radical": "C=CCN[CH]C(C)=O", "anion": "C=CCN[CH-]C(C)=O", "electron_affinity_kcal_per_mol": 26.3}
{"radical": "C=CC[N]CC(=O)OC", "anion": "C=CC[N-]CC(=O)OC", "electron_affinity_kcal_per_mol": 29.1}
{"radical": "C=CC[N]CC(C)=O", "anion": "C=CC[N-]CC(C)=O", "electron_affinity_kcal_per_mol": 31.0}
{"radical": "C=CC[N]CC(F)(F)F", "anion": "C=CC[N-]CC(F)(F)F", "electron_affinity_kcal_per_mol": 34.2}
{"radical": "C#CC[N]COC", "anion": "C#CC[N-]COC", "electron_affinity_kcal_per_mol": 35.3}
{"radical": "C#CC[N]CO", "anion": "C#CC[N-]CO", "electron_affinity_kcal_per_mol": 35.7}
{"radical": "C#CCN[CH]S(C)(=O)=O", "anion": "C#CCN[CH-]S(C)(=O)=O", "electron_affinity_kcal_per_mol": 38.0}
{"radical": "C=CC[N]CC#N", "anion": "C=CC[N-]CC#N", "electron_affinity_kcal_per_mol": 39.2}
{"radical": "C#CCNCOC([CH2])=O", "anion": "C#CCNCOC([CH2-])=O", "electron_affinity_kcal_per_mol": 46.3}
{"radical": "[CH2]C(=O)CNCC=C", "anion": "C=CCNCC([CH2-])=O", "electron_affinity_kcal_per_mol": 48.5}
{"radical": "C#CC[N]CS(C)(=O)=O", "anion": "C#CC[N-]CS(C)(=O)=O", "electron_affinity_kcal_per_mol": 49.1}
{"radical": "C#CCNC[O]", "anion": "C#CCNC[O-]", "electron_affinity_kcal_per_mol": 52.2}
{"radical": "C#CCNC[S]", "anion": "C#CCNC[S-]", "electron_affinity_kcal_per_mol": 53.6}
{"radical": "C#CCNCS([CH2])(=O)=O", "anion": "C#CCNCS([CH2-])(=O)=O", "electron_affinity_kcal_per_mol": 57.7}
{"radical": "[C]#CCNCOC", "anion": "[C-]#CCNCOC", "electron_affinity_kcal_per_mol": 71.3}
{"radical": "[C]#CCNCSC", "anion": "[C-]#CCNCSC", "electron_affinity_kcal_per_mol": 72.7}
{"radical": "[C]#CCNCOC(C)=O", "anion": "[C-]#CCNCOC(C)=O", "electron_affinity_kcal_per_mol": 76.2}
{"radical": "[C]#CCNCS", "anion": "[C-]#CCNCS", "electron_affinity_kcal_per_mol": 76.7}
{"radical": "[C]#CCNCO", "anion": "[C-]#CCNCO", "electron_affinity_kcal_per_mol": 78.5}
{"radical": "[C]#CCNCS(C)(=O)=O", "anion": "[C-]#CCNCS(C)(=O)=O", "electron_affinity_kcal_per_mol": 79.7}